Geometry (calculated, isolated molecules, Å, at the energy minimum)

**CC(=O)Nc1cocc1Cc1ccccc1, C13H13NO2**

Rotational constants (GHz): 0.708, 0.435, 0.310

29
CC(=O)Nc1cocc1Cc1ccccc1
C 2.895 -0.016 -1.761
C 2.642 -0.568 -0.380
O 3.410 -1.335 0.169
N 1.491 -0.137 0.214
C 1.038 -0.589 1.454
C 1.590 -1.510 2.289
O 0.800 -1.656 3.393
C -0.254 -0.820 3.242
C -0.172 -0.125 2.081
C -1.110 0.923 1.570
C -1.512 0.710 0.128
C -1.378 1.737 -0.806
C -1.718 1.535 -2.142
C -2.197 0.299 -2.557
C -2.335 -0.732 -1.631
C -1.992 -0.529 -0.301
H 2.088 0.618 -2.124
H 3.821 0.556 -1.740
H 3.035 -0.850 -2.444
H 0.852 0.417 -0.329
H 2.483 -2.099 2.240
H -0.979 -0.817 4.036
H -1.999 0.935 2.204
H -0.650 1.909 1.661
H -1.003 2.701 -0.485
H -1.606 2.341 -2.853
H -2.458 0.137 -3.593
H -2.704 -1.698 -1.948
H -2.078 -1.338 0.412

**COP(=O)(OC)Oc1ncccc1OC(C)=O, C9H12NO6P**

Rotational constants (GHz): 0.573, 0.424, 0.283

29
COP(=O)(OC)Oc1ncccc1OC(C)=O
C 2.102 -2.628 0.439
O 2.519 -1.435 -0.240
P 1.415 -0.454 -0.769
O 0.352 -1.024 -1.578
O 2.232 0.655 -1.493
C 3.236 1.415 -0.795
O 0.932 0.183 0.619
C -0.098 1.095 0.667
N 0.251 2.358 0.774
C -0.731 3.262 0.886
C -2.073 2.922 0.905
C -2.427 1.582 0.796
C -1.418 0.645 0.671
O -1.644 -0.707 0.593
C -2.391 -1.151 -0.480
C -2.288 -2.635 -0.588
O -3.008 -0.416 -1.191
H 3.002 -3.201 0.631
H 1.615 -2.371 1.377
H 1.423 -3.197 -0.192
H 3.981 0.744 -0.375
H 2.766 2.007 -0.014
H 3.690 2.059 -1.538
H -0.417 4.293 0.965
H -2.828 3.688 0.998
H -3.458 1.265 0.797
H -2.336 -3.095 0.395
H -3.079 -3.006 -1.230
H -1.318 -2.852 -1.033